Bond lengths and angles (computed, isolated molecules, atoms numbered as in the SMILES, hydrogens last)

OB(O)c1ccns1

bond: length (Å)
- O1-B2: 1.363
- B2-O3: 1.363
- B2-C4: 1.553
- C4:C5: 1.378
- C5:C6: 1.412
- C6:N7: 1.323
- N7:S8: 1.639
- S8:C4: 1.704
- O1-H9: 0.957
- O3-H10: 0.957
- C5-H11: 1.078
- C6-H12: 1.080

angle: value (degrees)
- O1-B2-O3: 125.3
- O1-B2-C4: 117.5
- O3-B2-C4: 117.2
- B2-C4-C5: 128.5
- B2-C4-S8: 124.0
- C5-C4-S8: 107.5
- C4-C5-C6: 111.0
- C5-C6-N7: 116.2
- C6-N7-S8: 108.9
- N7-S8-C4: 96.4

OB(O)c1ccsc1

bond: length (Å)
- O1-B2: 1.368
- B2-O3: 1.368
- B2-C4: 1.550
- C4:C5: 1.430
- C5:C6: 1.364
- C6:S7: 1.714
- S7:C8: 1.706
- C8:C4: 1.374
- O1-H9: 0.957
- O3-H10: 0.957
- C5-H11: 1.079
- C6-H12: 1.077
- C8-H13: 1.077

angle: value (degrees)
- O1-B2-O3: 124.1
- O1-B2-C4: 117.8
- O3-B2-C4: 118.1
- B2-C4-C5: 125.5
- B2-C4-C8: 123.6
- C5-C4-C8: 110.9
- C4-C5-C6: 113.2
- C5-C6-S7: 111.4
- C6-S7-C8: 91.9
- S7-C8-C4: 112.5

OB(O)c1ccsc1/C=C/[C@]12CCCCS[C@@H]1CNC2

bond: length (Å)
- O1-B2: 1.366
- B2-O3: 1.369
- B2-C4: 1.558
- C4:C5: 1.432
- C5:C6: 1.362
- C6:S7: 1.712
- S7:C8: 1.724
- C8-C9: 1.455
- C9=C10: 1.338
- C10-C11: 1.506
- C11-C12: 1.543
- C12-C13: 1.531
- C13-C14: 1.534
- C14-C15: 1.524
- C15-S16: 1.809
- S16-C17: 1.798
- C17-C18: 1.525
- C18-N19: 1.478
- N19-C20: 1.474
- C8:C4: 1.385
- C17-C11: 1.542
- C20-C11: 1.531
- O1-H21: 0.960
- O3-H22: 0.956
- C5-H23: 1.082
- C6-H24: 1.077
- C9-H25: 1.080
- C10-H26: 1.087
- C12-H27: 1.093
- C12-H28: 1.093
- C13-H29: 1.092
- C13-H30: 1.093
- C14-H31: 1.094
- C14-H32: 1.093
- C15-H33: 1.092
- C15-H34: 1.090
- C17-H35: 1.092
- C18-H36: 1.093
- C18-H37: 1.089
- N19-H38: 1.010
- C20-H39: 1.094
- C20-H40: 1.089

angle: value (degrees)
- O1-B2-O3: 116.6
- O1-B2-C4: 121.1
- O3-B2-C4: 122.3
- B2-C4-C5: 123.0
- B2-C4-C8: 126.0
- C5-C4-C8: 111.0
- C4-C5-C6: 113.7
- C5-C6-S7: 111.4
- C6-S7-C8: 92.3
- S7-C8-C9: 121.3
- S7-C8-C4: 111.6
- C9-C8-C4: 127.1
- C8-C9-C10: 125.3
- C9-C10-C11: 126.1

OB(O)c1ccsc1/C=C\[C@]12CCCCS[C@@H]1CNC2

bond: length (Å)
- O1-B2: 1.368
- B2-O3: 1.353
- B2-C4: 1.569
- C4:C5: 1.431
- C5:C6: 1.364
- C6:S7: 1.712
- S7:C8: 1.723
- C8-C9: 1.475
- C9=C10: 1.337
- C10-C11: 1.513
- C11-C12: 1.533
- C12-C13: 1.535
- C13-C14: 1.531
- C14-C15: 1.529
- C15-S16: 1.811
- S16-C17: 1.800
- C17-C18: 1.525
- C18-N19: 1.487
- N19-C20: 1.481
- C8:C4: 1.377
- C17-C11: 1.544
- C20-C11: 1.530
- O1-H21: 0.960
- O3-H22: 0.984
- C5-H23: 1.080
- C6-H24: 1.077
- C9-H25: 1.085
- C10-H26: 1.085
- C12-H27: 1.092
- C12-H28: 1.096
- C13-H29: 1.091
- C13-H30: 1.090
- C14-H31: 1.094
- C14-H32: 1.091
- C15-H33: 1.091
- C15-H34: 1.089
- C17-H35: 1.094
- C18-H36: 1.088
- C18-H37: 1.092
- N19-H38: 1.010
- C20-H39: 1.096
- C20-H40: 1.086

angle: value (degrees)
- O1-B2-O3: 119.0
- O1-B2-C4: 116.7
- O3-B2-C4: 124.3
- B2-C4-C5: 123.7
- B2-C4-C8: 125.1
- C5-C4-C8: 111.2
- C4-C5-C6: 113.6
- C5-C6-S7: 111.2
- C6-S7-C8: 92.2
- S7-C8-C9: 119.5
- S7-C8-C4: 111.7
- C9-C8-C4: 128.5
- C8-C9-C10: 128.2
- C9-C10-C11: 129.7

OB(O)c1cnc2c(n1)C[C@H](C#Cc1ccoc1C(F)(F)F)N2

bond: length (Å)
- O1-B2: 1.358
- B2-O3: 1.360
- B2-C4: 1.563
- C4:C5: 1.387
- C5:N6: 1.351
- N6:C7: 1.315
- C7:C8: 1.412
- C8:N9: 1.306
- C8-C10: 1.501
- C10-C11: 1.551
- C11-C12: 1.467
- C12#C13: 1.208
- C13-C14: 1.419
- C14:C15: 1.439
- C15:C16: 1.352
- C16:O17: 1.359
- O17:C18: 1.351
- C18-C19: 1.488
- C19-F20: 1.330
- C19-F21: 1.335
- C19-F22: 1.337
- C11-N23: 1.475
- N9:C4: 1.371
- C18:C14: 1.364
- N23-C7: 1.378
- O1-H24: 0.964
- O3-H25: 0.959
- C5-H26: 1.081
- C10-H27: 1.091
- C10-H28: 1.086
- C11-H29: 1.087
- C15-H30: 1.075
- C16-H31: 1.074
- N23-H32: 1.008

angle: value (degrees)
- O1-B2-O3: 120.7
- O1-B2-C4: 119.5
- O3-B2-C4: 119.8
- B2-C4-C5: 124.0
- B2-C4-N9: 115.3
- C5-C4-N9: 120.7
- C4-C5-N6: 124.3
- C5-N6-C7: 113.2
- N6-C7-C8: 124.1
- N6-C7-N23: 125.7
- C8-C7-N23: 110.1
- C7-C8-N9: 122.3
- C7-C8-C10: 108.5
- N9-C8-C10: 129.2